Bonds broken and formed (calculated, gas phase, 298.15 K, bond dissociation enthalpies in kJ/mol, from a machine-learned potential, ±2 kJ/mol):

CCOc1nnon1 + S -> Sc1nnon1 + CCO
Broken: C-O in CCOc1nnon1 478, S-H in S 380
Formed: C-S in Sc1nnon1 404, O-H in CCO 439
ΔH = 858 - 843 = 15 kJ/mol